Calculated bond strengths (isolated molecules, 298.15 K, ±1.8 kJ/mol):

C#CCCC#CN(C)C:

bond: radicals formed, bond dissociation enthalpy (kJ/mol)
C-C: [C]#C + [CH2]CC#CN(C)C, 527.3
C-C: C#C[CH2] + [CH2]C#CN(C)C, 271.8
C-C: C#CC[CH2] + [C]#CN(C)C, 435.4
C-N: [C]#CCCC#C + C[N]C, 469.8
C-N: C#CCCC#C[N]C + [CH3], 279.5
C-H: [C]#CCCC#CN(C)C + [H], 557.1
C-H: C#C[CH]CC#CN(C)C + [H], 377.1
C-H: C#CC[CH]C#CN(C)C + [H], 368.6
C-H: C#CCCC#CN([CH2])C + [H], 390.7

C#CCCC(=O)O:

C-C: [C]#C + [CH2]CC(=O)O, 522.7
C-C: C#C[CH2] + [CH2]C(=O)O, 314.1
C-C: C#CC[CH2] + O=[C]O, 391.9
C-O: C#CCC[C]=O + [OH], 458.2
C-H: [C]#CCCC(=O)O + [H], 558.3
C-H: C#C[CH]CC(=O)O + [H], 375.2
C-H: C#CC[CH]C(=O)O + [H], 399.1
O-H: C#CCCC([O])=O + [H], 462.3

C#CCNC(C)=O:

C-C: [C]#C + [CH2]NC(C)=O, 486.7
C-N: C#C[CH2] + CC([NH])=O, 344.1
C-N: C#CC[NH] + C[C]=O, 402.7
C-C: C#CCN[C]=O + [CH3], 371.3
C-H: [C]#CCNC(C)=O + [H], 559.5
C-H: C#C[CH]NC(C)=O + [H], 344.1
N-H: C#CC[N]C(C)=O + [H], 453.4
C-H: C#CCNC([CH2])=O + [H], 412.3

C#CCP(C)C:

C-C: [C]#C + [CH2]P(C)C, 508.6
C-P: C#C[CH2] + C[P]C, 266.4
C-P: C#CC[P]C + [CH3], 316.2
C-H: [C]#CCP(C)C + [H], 551.5
C-H: C#C[CH]P(C)C + [H], 365.0
C-H: C#CCP([CH2])C + [H], 412.3